**Bond strengths, calculated (gas phase, 298.15 K, from a machine-learned potential, ±0.02 eV)**

CC(C)(C)CC=CCC(F)(F)F:

bond  radicals formed                  bond dissociation enthalpy (eV)
C-C   [CH3] + C[C](C)CC=CCC(F)(F)F     3.799
C-C   C[C](C)C + [CH2]C=CCC(F)(F)F     3.161
C-C   [CH2]C(C)(C)C + [CH]=CCC(F)(F)F  4.449
C-C   [CH]=CCC(C)(C)C + [CH2]C(F)(F)F  4.534
C-C   [CH2]C=CCC(C)(C)C + F[C](F)F     3.762
C-F   CC(C)(C)CC=CC[C](F)F + [F]       5.547
C-H   [CH2]C(C)(C)CC=CCC(F)(F)F + [H]  4.441
C-H   CC(C)(C)[CH]C=CCC(F)(F)F + [H]   3.846
C-H   CC(C)(C)C[C]=CCC(F)(F)F + [H]    4.679
C-H   CC(C)(C)CC=[C]CC(F)(F)F + [H]    4.779
C-H   CC(C)(C)CC=C[CH]C(F)(F)F + [H]   3.824

CC(C)(C)CC=CCC(N)=O:

bond  radicals formed                bond dissociation enthalpy (eV)
C-C   [CH3] + C[C](C)CC=CCC(N)=O     3.809
C-C   C[C](C)C + [CH2]C=CCC(N)=O     3.147
C-C   [CH2]C(C)(C)C + [CH]=CCC(N)=O  4.451
C-C   [CH]=CCC(C)(C)C + [CH2]C(N)=O  4.272
C-C   [CH2]C=CCC(C)(C)C + N[C]=O     3.171
C-N   CC(C)(C)CC=CC[C]=O + [NH2]     4.300
C-H   [CH2]C(C)(C)CC=CCC(N)=O + [H]  4.408
C-H   CC(C)(C)[CH]C=CCC(N)=O + [H]   3.720
C-H   CC(C)(C)C[C]=CCC(N)=O + [H]    4.676
C-H   CC(C)(C)CC=[C]CC(N)=O + [H]    4.705
C-H   CC(C)(C)CC=C[CH]C(N)=O + [H]   3.557
N-H   CC(C)(C)CC=CCC([NH])=O + [H]   4.890

CC(C)(C)CC=CCC=O:

bond  radicals formed             bond dissociation enthalpy (eV)
C-C   [CH3] + C[C](C)CC=CCC=O     3.796
C-C   C[C](C)C + [CH2]C=CCC=O     3.140
C-C   [CH2]C(C)(C)C + [CH]=CCC=O  4.409
C-C   [CH]=CCC(C)(C)C + [CH2]C=O  4.068
C-C   [CH2]C=CCC(C)(C)C + [CH]=O  2.964
C-H   [CH2]C(C)(C)CC=CCC=O + [H]  4.429
C-H   CC(C)(C)[CH]C=CCC=O + [H]   3.826
C-H   CC(C)(C)C[C]=CCC=O + [H]    4.675
C-H   CC(C)(C)CC=[C]CC=O + [H]    4.728
C-H   CC(C)(C)CC=C[CH]C=O + [H]   3.391
C-H   CC(C)(C)CC=CC[C]=O + [H]    3.851